## Computed conformers of C#C[C@]12[C@H](S(N)(=O)=O)CO[C@@]1(OC)C[C@@]2(CN)SC[Si](C)(C)C (isolated molecules, atoms numbered as in the SMILES, hydrogens last, ±0.1 kcal/mol)

conformer: shape | ΔE (kcal/mol)
1: C3-C4-S5-N6 -175°; C4-S5-N6-H26 124°; O10-C11-O12-C13 -48°; C14-C15-C16-N17 65°; C15-C16-N17-H37 -176° | 0.00
2: C3-C4-S5-N6 69°; C4-S5-N6-H26 71°; O10-C11-O12-C13 -48°; C14-C15-C16-N17 78°; C15-C16-N17-H37 -162° | 1.80
3: C3-C4-S5-N6 -54°; C4-S5-N6-H26 -134°; O10-C11-O12-C13 -46°; C14-C15-C16-N17 78°; C15-C16-N17-H37 -164° | 2.09
4: C3-C4-S5-N6 71°; C4-S5-N6-H26 134°; O10-C11-O12-C13 -47°; C14-C15-C16-N17 70°; C15-C16-N17-H37 77° | 2.49
5: C3-C4-S5-N6 -44°; C4-S5-N6-H26 -60°; O10-C11-O12-C13 64°; C14-C15-C16-N17 -38°; C15-C16-N17-H37 68° | 3.74